**Computed acidities (isolated molecules, 298.15 K, from a machine-learned potential, ±0.5 kcal/mol)**

N#CCc1nnns1:

ion formed,atom,deprotonation enthalpy (kcal/mol)
N#C[CH-]c1nnns1,C,324.6

N#CN1CCCNCC1:

ion formed,atom,deprotonation enthalpy (kcal/mol)
N#CN1CCC[N-]CC1,N,378.5

N#CNCc1nnns1:

ion formed,atom,deprotonation enthalpy (kcal/mol)
N#C[N-]Cc1nnns1,N,327.1

N#CNNc1nnon1:

ion formed,atom,deprotonation enthalpy (kcal/mol)
N#CN[N-]c1nnon1,N,325.2
N#C[N-]Nc1nnon1,N,328.0

N#CNS(=O)(=O)C1CC1:

ion formed,atom,deprotonation enthalpy (kcal/mol)
N#C[N-]S(=O)(=O)C1CC1,N,313.8
N#CNS(=O)(=O)[C-]1CC1,C,356.1